# Computed bond dissociation enthalpies (gas phase, 298.15 K, ±0.5 kcal/mol)

## CN(C)C1CCCCC1

bond: radicals formed, bond dissociation enthalpy (kcal/mol)
C-N: [CH3] + C[N]C1CCCCC1, 76.2
C-N: C[N]C + [CH]1CCCCC1, 77.4
C-H: [CH2]N(C)C1CCCCC1 + [H], 91.0
C-H: CN(C)[C]1CCCCC1 + [H], 92.0
C-H: CN(C)C1[CH]CCCC1 + [H], 98.7
C-H: CN(C)C1C[CH]CCC1 + [H], 98.9
C-H: CN(C)C1CC[CH]CC1 + [H], 99.1

## COC1CCC(O)CC1

C-O: [CH3] + [O]C1CCC(O)CC1, 83.6
C-O: C[O] + OC1CC[CH]CC1, 86.6
C-O: COC1CC[CH]CC1 + [OH], 96.0
C-H: [CH2]OC1CCC(O)CC1 + [H], 95.1
C-H: CO[C]1CCC(O)CC1 + [H], 95.2
C-H: COC1[CH]CC(O)CC1 + [H], 99.4
C-H: COC1C[CH]C(O)CC1 + [H], 99.7
C-H: COC1CC[C](O)CC1 + [H], 94.1
O-H: COC1CCC([O])CC1 + [H], 105.7

## COCC1CCCCC1

C-O: [CH3] + [O]CC1CCCCC1, 83.4
C-O: C[O] + [CH2]C1CCCCC1, 86.0
C-C: [CH2]OC + [CH]1CCCCC1, 86.2
C-H: [CH2]OCC1CCCCC1 + [H], 96.1
C-H: CO[CH]C1CCCCC1 + [H], 95.3
C-H: COC[C]1CCCCC1 + [H], 98.2
C-H: COCC1[CH]CCCC1 + [H], 99.3
C-H: COCC1C[CH]CCC1 + [H], 99.0
C-H: COCC1CC[CH]CC1 + [H], 99.1